Conformers, calculated (isolated molecules, atoms numbered as in the SMILES, hydrogens last, from a machine-learned potential, ±0.1 kcal/mol):

**CC(=O)N[C@H]1C[C@@H]1/C=C/F**

| conformer | shape | ΔE (kcal/mol) |
| --- | --- | --- |
| 1 | C1-C2-N4-C5 -174°; C2-N4-C5-C6 -154°; C6-C7-C8-C9 -116° | 0.00 |
| 2 | C1-C2-N4-C5 -174°; C2-N4-C5-C6 -141°; C6-C7-C8-C9 28° | 0.31 |
| 3 | C1-C2-N4-C5 172°; C2-N4-C5-C6 74°; C6-C7-C8-C9 27° | 1.24 |
| 4 | C1-C2-N4-C5 11°; C2-N4-C5-C6 -149°; C6-C7-C8-C9 26° | 1.46 |
| 5 | C1-C2-N4-C5 8°; C2-N4-C5-C6 -150°; C6-C7-C8-C9 -100° | 1.95 |

**CC(=O)N[C@H]1C[C@@H]1/C=C\F**

| conformer | shape | ΔE (kcal/mol) |
| --- | --- | --- |
| 1 | C1-C2-N4-C5 179°; C2-N4-C5-C6 71°; C6-C7-C8-C9 148° | 0.00 |
| 2 | C1-C2-N4-C5 -174°; C2-N4-C5-C6 -154°; C6-C7-C8-C9 141° | 0.19 |
| 3 | C1-C2-N4-C5 -174°; C2-N4-C5-C6 -143°; C6-C7-C8-C9 34° | 0.42 |
| 4 | C1-C2-N4-C5 -10°; C2-N4-C5-C6 79°; C6-C7-C8-C9 147° | 0.94 |